## Calculated conformers of C=C(C)NC(=O)NCC(C)=O (isolated molecules, atoms numbered as in the SMILES, hydrogens last, ±0.004 eV)

conformer  shape                                                                                        relative energy (eV)
1          C1-C2-N4-C5 -28°; C2-N4-C5-O6 177°; N4-C5-N7-C8 -172°; C5-N7-C8-C9 172°; N7-C8-C9-C10 174°   0.000
2          C1-C2-N4-C5 1°; C2-N4-C5-O6 -1°; N4-C5-N7-C8 170°; C5-N7-C8-C9 -157°; N7-C8-C9-C10 -174°     0.004
3          C1-C2-N4-C5 -37°; C2-N4-C5-O6 -177°; N4-C5-N7-C8 -163°; C5-N7-C8-C9 72°; N7-C8-C9-C10 -167°  0.024
4          C1-C2-N4-C5 -2°; C2-N4-C5-O6 -2°; N4-C5-N7-C8 -169°; C5-N7-C8-C9 75°; N7-C8-C9-C10 -160°     0.039
5          C1-C2-N4-C5 -161°; C2-N4-C5-O6 2°; N4-C5-N7-C8 168°; C5-N7-C8-C9 -85°; N7-C8-C9-C10 168°     0.050